# Reaction thermochemistry (calculated, isolated molecules, 298.15 K, ±3 kJ/mol)

reaction	ΔH (kJ/mol)	ΔG (kJ/mol)
CC#Cc1ccc(S(C)(=O)=O)cc1 + ClCl → CC#Cc1ccc(S(C)(=O)=O)cc1Cl + Cl	-116	-114
CC#Cc1ccc(S(C)(=O)=O)cc1 + ClCl → CC#Cc1ccc(S(C)(=O)=O)c(Cl)c1 + Cl	-106	-102
CCC(N)CN + ClCl → NCC(N)CCCl + Cl	-126	-123
CCC(N)CN + C → CC + CC(N)CN	8	5
N#Cc1ccc(CF)cc1 + C → CF + Cc1ccc(C#N)cc1	13	6
N#Cc1ccc(CF)cc1 + O[N+](=O)[O-] → N#Cc1ccc(CF)c([N+](=O)[O-])c1 + O	-111	-102
CC(C)(C)N1CCOC(Br)C1 + Cl → CC(C)(C)N1CCOC(Cl)C1 + Br	8	8
CC(C)(C)N1CCOC(Br)C1 + C → CC + CC(C)N1CCOC(Br)C1	17	10
C#CCC(=O)OCC(=O)O + CN → C#CCC(=O)OCC(=O)NC + O	-38	-36
C#CCC(=O)OCC(=O)O + CO → C#CCC(=O)OCC(=O)OC + O	-23	-18
O=C1OC(S)CC1Cc1ccccc1 + O[N+](=O)[O-] → O=C1OC(S)CC1Cc1ccc([N+](=O)[O-])cc1 + O	-127	-120
O=C1OC(S)CC1Cc1ccccc1 + C → CC1CC(S)OC1=O + Cc1ccccc1	15	0
CC(=O)Oc1cc(C(C)C)oc1CN + ClCl → CC(=O)Oc1c(CN)oc(C(C)C)c1Cl + Cl	-110	-109
CC(=O)Oc1cc(C(C)C)oc1CN + O[N+](=O)[O-] → CC(=O)Oc1c(CN)oc(C(C)C)c1[N+](=O)[O-] + O	-110	-104
COCCON=O + C → CCON=O + COC	19	12
COCCON=O + O → COCCO + O=NO	16	12